# Calculated reaction enthalpies from bond strengths (isolated molecules, 298.15 K, bond dissociation enthalpies in kJ/mol, machine-learned potential, ±2 kJ/mol)

CC(C)c1ccc(Br)s1 + C (methane) → CC(C)C (isobutane) + Brc1cccs1 (2-bromothiophene)
Broken: C-C in CC(C)c1ccc(Br)s1 445.7, C-H in C (methane) 438.0
Formed: C-C in CC(C)C (isobutane) 369.2, C-H in Brc1cccs1 (2-bromothiophene) 492.2
ΔH = 883.7 - 861.4 = 22.3 kJ/mol